Bond lengths and angles of CN(C)[C@H]1CO[C@@H](F)C1 (computed, gas phase, atoms numbered as in the SMILES, hydrogens last):

bond: length (Å)
C1-N2: 1.454
N2-C3: 1.454
N2-C4: 1.452
C4-C5: 1.527
C5-O6: 1.427
O6-C7: 1.380
C7-F8: 1.391
C7-C9: 1.527
C9-C4: 1.535

angle: value (degrees)
C1-N2-C3: 109.4
C1-N2-C4: 110.5
C3-N2-C4: 110.5
N2-C4-C5: 113.0
N2-C4-C9: 113.2
C5-C4-C9: 101.7
C4-C5-O6: 104.1
C5-O6-C7: 107.4
O6-C7-F8: 109.6
O6-C7-C9: 107.5
F8-C7-C9: 108.9
C7-C9-C4: 104.2